Reaction enthalpies from bond strengths, computed (isolated molecules, 298.15 K, bond dissociation enthalpies in kJ/mol, from a machine-learned potential, ±1.9 kJ/mol):

NCC1CCC(=O)N1 + [H][H] (hydrogen) → CC1CCC(=O)N1 + N (ammonia)
Broken: C-N in NCC1CCC(=O)N1 365, H-H in [H][H] (hydrogen) 435
Formed: C-H in CC1CCC(=O)N1 427, N-H in N (ammonia) 449
ΔH = 800 - 876 = -76 kJ/mol